Proton affinities of CCCOCC(C)C (computed, gas phase, 298.15 K, ±1.9 kJ/mol)

ion formed	atom	proton affinity (kJ/mol)
CCC[OH+]CC(C)C	O	839.0